A distorted molecule: calculated positions (Å) and forces (eV/Å, ±0.009); atoms in the order of the SMILES, hydrogens last

# N#Cc1ccc(/C=C/[C@@H](O)C=O)cc1

Energy above the relaxed shape: 0.36 eV

| atom | x (Å) | y (Å) | z (Å) | Fx (eV/Å) | Fy (eV/Å) | Fz (eV/Å) |
| --- | --- | --- | --- | --- | --- | --- |
| N1 | 4.28 | 0.39 | -4.21 | 0.04 | 0.00 | -0.04 |
| C2 | 3.42 | 0.38 | -3.44 | -0.04 | 0.00 | 0.04 |
| C3 | 2.34 | 0.35 | -2.49 | 0.04 | 0.00 | 0.02 |
| C4 | 1.02 | 0.37 | -2.93 | -0.01 | 0.00 | 0.00 |
| C5 | -0.01 | 0.35 | -2.00 | -0.03 | 0.00 | 0.05 |
| C6 | 0.26 | 0.31 | -0.63 | 0.12 | -0.05 | 0.12 |
| C7 | -0.87 | 0.27 | 0.31 | -1.04 | 0.73 | -3.07 |
| C8 | -0.89 | 0.03 | 1.57 | 4.67 | -1.41 | 4.26 |
| C9 | -2.00 | -0.03 | 2.51 | -1.13 | 0.21 | -0.09 |
| O10 | -3.17 | 0.37 | 1.87 | -0.54 | -0.03 | 0.17 |
| C11 | -2.16 | -1.42 | 3.08 | 0.06 | -0.15 | 0.00 |
| O12 | -3.19 | -2.03 | 2.96 | 0.04 | 0.07 | 0.01 |
| C13 | 1.59 | 0.30 | -0.20 | -0.04 | 0.00 | 0.00 |
| C14 | 2.63 | 0.32 | -1.12 | 0.02 | 0.00 | -0.02 |
| H15 | 0.81 | 0.40 | -3.99 | 0.00 | 0.00 | -0.01 |
| H16 | -1.03 | 0.37 | -2.34 | -0.01 | 0.00 | 0.00 |
| H17 | -1.85 | 0.47 | -0.11 | -0.03 | 0.09 | -0.38 |
| H18 | 0.15 | -0.21 | 2.09 | -2.13 | 0.47 | -1.03 |
| H19 | -1.80 | 0.63 | 3.38 | 0.10 | 0.00 | -0.07 |
| H20 | -3.80 | -0.36 | 1.99 | -0.05 | 0.06 | 0.00 |
| H21 | -1.29 | -1.85 | 3.60 | 0.00 | 0.01 | 0.00 |
| H22 | 1.83 | 0.30 | 0.85 | -0.01 | -0.01 | 0.03 |
| H23 | 3.66 | 0.33 | -0.79 | -0.02 | 0.00 | -0.01 |